# Enthalpies of homolysis, computed (gas phase, 298.15 K, some bonds left out, from a machine-learned potential, ±0.5 kcal/mol)

## CC(=O)NC1CN(Cl)CCO1

bond	radicals formed	enthalpy of homolysis (kcal/mol)
C-C	[CH3] + O=[C]NC1CN(Cl)CCO1	88.6
C-N	C[C]=O + [NH]C1CN(Cl)CCO1	94.8
C-N	CC([NH])=O + ClN1C[CH]OCC1	96.1
Cl-N	CC(=O)NC1C[N]CCO1 + [Cl]	57.9
C-H	[CH2]C(=O)NC1CN(Cl)CCO1 + [H]	98.6
N-H	CC(=O)[N]C1CN(Cl)CCO1 + [H]	108.5
C-H	CC(=O)N[C]1CN(Cl)CCO1 + [H]	95.3
C-H	CC(=O)NC1CN(Cl)C[CH]O1 + [H]	97.3

## CC(=O)NC1CN(N)CCO1

bond	radicals formed	enthalpy of homolysis (kcal/mol)
C-C	[CH3] + NN1CCOC(N[C]=O)C1	88.2
C-N	C[C]=O + [NH]C1CN(N)CCO1	97.8
C-N	CC([NH])=O + NN1C[CH]OCC1	96.7
N-N	CC(=O)NC1C[N]CCO1 + [NH2]	64.2
C-H	[CH2]C(=O)NC1CN(N)CCO1 + [H]	98.6
N-H	CC(=O)[N]C1CN(N)CCO1 + [H]	110.2
C-H	CC(=O)NC1[CH]N(N)CCO1 + [H]	94.1
N-H	CC(=O)NC1CN([NH])CCO1 + [H]	82.4
C-H	CC(=O)NC1CN(N)[CH]CO1 + [H]	94.3
C-H	CC(=O)NC1CN(N)C[CH]O1 + [H]	97.1

## CC(=O)NC1CN(NC(C)=O)CCO1

bond	radicals formed	enthalpy of homolysis (kcal/mol)
C-C	[CH3] + CC(=O)NN1CCOC(N[C]=O)C1	88.4
C-N	C[C]=O + CC(=O)NN1CCOC([NH])C1	95.0
C-N	CC([NH])=O + CC(=O)NN1C[CH]OCC1	97.2
N-N	CC(=O)NC1C[N]CCO1 + CC([NH])=O	71.3
C-N	CC(=O)NC1CN([NH])CCO1 + C[C]=O	75.9
C-C	CC(=O)NC1CN(N[C]=O)CCO1 + [CH3]	87.3
C-H	[CH2]C(=O)NC1CN(NC(C)=O)CCO1 + [H]	98.5
N-H	CC(=O)[N]C1CN(NC(C)=O)CCO1 + [H]	108.8
C-H	CC(=O)N[C]1CN(NC(C)=O)CCO1 + [H]	94.4
C-H	CC(=O)NC1[CH]N(NC(C)=O)CCO1 + [H]	94.1
N-H	CC(=O)[N]N1CCOC(NC(C)=O)C1 + [H]	85.0
C-H	[CH2]C(=O)NN1CCOC(NC(C)=O)C1 + [H]	98.2
C-H	CC(=O)NC1CN(NC(C)=O)[CH]CO1 + [H]	94.6
C-H	CC(=O)NC1CN(NC(C)=O)C[CH]O1 + [H]	97.9

## CC(=O)NC1CN(O)CCO1

bond	radicals formed	enthalpy of homolysis (kcal/mol)
C-C	[CH3] + O=[C]NC1CN(O)CCO1	88.4
C-N	C[C]=O + [NH]C1CN(O)CCO1	95.1
C-N	CC([NH])=O + ON1C[CH]OCC1	96.3
N-O	CC(=O)NC1C[N]CCO1 + [OH]	62.8
C-H	[CH2]C(=O)NC1CN(O)CCO1 + [H]	98.7
N-H	CC(=O)[N]C1CN(O)CCO1 + [H]	108.1
C-H	CC(=O)N[C]1CN(O)CCO1 + [H]	94.9
C-H	CC(=O)NC1[CH]N(O)CCO1 + [H]	95.7
O-H	CC(=O)NC1CN([O])CCO1 + [H]	74.1
C-H	CC(=O)NC1CN(O)[CH]CO1 + [H]	96.4
C-H	CC(=O)NC1CN(O)C[CH]O1 + [H]	97.3

## CC(=O)NC1CN(S)CCO1

bond	radicals formed	enthalpy of homolysis (kcal/mol)
C-C	[CH3] + O=[C]NC1CN(S)CCO1	88.9
C-N	C[C]=O + [NH]C1CN(S)CCO1	94.9
C-N	CC([NH])=O + SN1C[CH]OCC1	96.4
N-S	CC(=O)NC1C[N]CCO1 + [SH]	62.3
C-H	[CH2]C(=O)NC1CN(S)CCO1 + [H]	100.5
N-H	CC(=O)[N]C1CN(S)CCO1 + [H]	107.8
C-H	CC(=O)N[C]1CN(S)CCO1 + [H]	94.7
C-H	CC(=O)NC1[CH]N(S)CCO1 + [H]	93.9
S-H	CC(=O)NC1CN([S])CCO1 + [H]	71.5
C-H	CC(=O)NC1CN(S)[CH]CO1 + [H]	94.7
C-H	CC(=O)NC1CN(S)C[CH]O1 + [H]	97.9

## CC(=O)NC1CN(c2ccccc2)CCO1

bond	radicals formed	enthalpy of homolysis (kcal/mol)
C-C	[CH3] + O=[C]NC1CN(c2ccccc2)CCO1	88.9
C-N	C[C]=O + [NH]C1CN(c2ccccc2)CCO1	95.5
C-N	CC([NH])=O + [CH]1CN(c2ccccc2)CCO1	97.3
C-N	CC(=O)NC1C[N]CCO1 + [c]1ccccc1	95.8
C-H	[CH2]C(=O)NC1CN(c2ccccc2)CCO1 + [H]	98.2
N-H	CC(=O)[N]C1CN(c2ccccc2)CCO1 + [H]	109.4
C-H	CC(=O)N[C]1CN(c2ccccc2)CCO1 + [H]	94.7
C-H	CC(=O)NC1[CH]N(c2ccccc2)CCO1 + [H]	91.9
C-H	CC(=O)NC1CN(c2[c]cccc2)CCO1 + [H]	111.5
C-H	CC(=O)NC1CN(c2c[c]ccc2)CCO1 + [H]	112.5
C-H	CC(=O)NC1CN(c2cc[c]cc2)CCO1 + [H]	113.4
C-H	CC(=O)NC1CN(c2ccccc2)[CH]CO1 + [H]	91.6
C-H	CC(=O)NC1CN(c2ccccc2)C[CH]O1 + [H]	97.8